Isomers (calculated, gas phase, 298.15 K):

C17H21N3S (±4 kJ/mol):

isomer	ΔH relative to the lowest isomer listed (kJ/mol)
C[C@@H](Sc1cc[nH]c1)c1ncncc1/C=C/C1CCCC1	0.0
C=C[C@@H]1[C@@H](CSc2cnnc3ccccc23)C[C@H](C)[C@H]1N	56.5
C[C@@H]1CC[C@H]1/C=N/c1cncnc1C#C[C@@H]1CCCCS1	193.3
C[C@@H](CN(C)c1cccc2c1CSCC2)c1cccnn1	41.7

C10H14O2 (±0.9 kJ/mol):

isomer	ΔH relative to the lowest isomer listed (kJ/mol)
C#CC[C@H]1CC[C@H](C(=O)O)CC1	0.0
C#CC[C@H]1CC[C@@H](C(=O)O)CC1	1.8